## Computed conformers (gas phase, atoms numbered as in the SMILES, hydrogens last, from a machine-learned potential, ±0.4 kJ/mol)

### COc1ccc([C@@H]2CCC(=O)N2)cc1

| conformer | shape | energy above the lowest (kJ/mol) |
| --- | --- | --- |
| 1 | C1-O2-C3-C4 -180°; C5-C6-C7-C8 71° | 0.0 |
| 2 | C1-O2-C3-C4 0°; C5-C6-C7-C8 73° | 0.3 |

### NC(N)CB(O)O

| conformer | shape | energy above the lowest (kJ/mol) |
| --- | --- | --- |
| 1 | H8-N1-C2-N3 67°; N1-C2-N3-H11 -59°; N1-C2-C4-B5 -176°; C2-C4-B5-O6 154°; C4-B5-O6-H15 178°; hydrogen bond O7-H···N3 1.91 Å | 0.0 |
| 2 | H8-N1-C2-N3 54°; N1-C2-N3-H11 58°; N1-C2-C4-B5 62°; C2-C4-B5-O6 -152°; C4-B5-O6-H15 -178°; hydrogen bond O7-H···N3 1.92 Å | 1.8 |
| 3 | H8-N1-C2-N3 170°; N1-C2-N3-H11 68°; N1-C2-C4-B5 -59°; C2-C4-B5-O6 28°; C4-B5-O6-H15 3°; hydrogen bond O6-H···N1 1.91 Å | 11.0 |
| 4 | H8-N1-C2-N3 -53°; N1-C2-N3-H11 -63°; N1-C2-C4-B5 -63°; C2-C4-B5-O6 -2°; C4-B5-O6-H15 -179° | 33.1 |
| 5 | H8-N1-C2-N3 178°; N1-C2-N3-H11 61°; N1-C2-C4-B5 179°; C2-C4-B5-O6 -1°; C4-B5-O6-H15 -179° | 33.9 |

### CN(C[C@@H](NCn1cccn1)OC=O)[C@@H]1C[C@@H](F)[C@@H](Cl)CCO1

| conformer | shape | energy above the lowest (kJ/mol) |
| --- | --- | --- |
| 1 | C1-N2-C3-C4 130°; N2-C3-C4-N5 174°; C3-C4-N5-C6 -175°; C4-N5-C6-N7 -80°; N5-C6-N7-C8 124° | 0.0 |
| 2 | C1-N2-C3-C4 74°; N2-C3-C4-N5 54°; C3-C4-N5-C6 -153°; C4-N5-C6-N7 66°; N5-C6-N7-C8 85°; hydrogen bond N5-H···N2 2.24 Å | 0.6 |
| 3 | C1-N2-C3-C4 106°; N2-C3-C4-N5 178°; C3-C4-N5-C6 -175°; C4-N5-C6-N7 -81°; N5-C6-N7-C8 127° | 1.4 |
| 4 | C1-N2-C3-C4 -94°; N2-C3-C4-N5 -50°; C3-C4-N5-C6 -170°; C4-N5-C6-N7 -62°; N5-C6-N7-C8 -74° | 6.4 |
| 5 | C1-N2-C3-C4 89°; N2-C3-C4-N5 -64°; C3-C4-N5-C6 -70°; C4-N5-C6-N7 -53°; N5-C6-N7-C8 -80° | 16.6 |

### NC(=O)C(=O)C(=O)Cc1ccccc1

| conformer | shape | energy above the lowest (kJ/mol) |
| --- | --- | --- |
| 1 | H15-N1-C2-O3 -177°; N1-C2-C4-O5 -5°; C2-C4-C6-O7 122°; C4-C6-C8-C9 -39°; C6-C8-C9-C10 108° | 0.0 |
| 2 | H15-N1-C2-O3 177°; N1-C2-C4-O5 6°; C2-C4-C6-O7 -123°; C4-C6-C8-C9 36°; C6-C8-C9-C10 -111° | 0.0 |
| 3 | H15-N1-C2-O3 4°; N1-C2-C4-O5 13°; C2-C4-C6-O7 62°; C4-C6-C8-C9 52°; C6-C8-C9-C10 62° | 1.8 |
| 4 | H15-N1-C2-O3 175°; N1-C2-C4-O5 14°; C2-C4-C6-O7 83°; C4-C6-C8-C9 -176°; C6-C8-C9-C10 -87° | 6.9 |